Distorted molecules, calculated positions (Å), relaxed positions (Å), forces (kJ/mol/Å, ±0.9) and work on the way back, half of force times distance (kJ/mol). Atoms in the order of the SMILES, hydrogens last

O=C(/C=C/CO)C1CCC1:

atom x y z x0 y0 z0 Fx Fy Fz work
O1 1.327 -0.306 1.528 1.353 -0.319 1.542 373.9 -28.4 273.3 7.0
C2 0.483 -0.233 0.734 0.418 -0.230 0.769 -536.8 158.5 -106.9 15.8
C3 0.296 -1.134 -0.388 0.271 -1.131 -0.406 -191.8 46.6 -200.9 4.3
C4 1.199 -2.046 -0.661 1.189 -2.060 -0.679 66.0 -175.7 -51.9 1.4
C5 1.119 -3.059 -1.802 1.134 -3.006 -1.834 93.6 353.5 -107.6 11.8
O6 -0.025 -2.895 -2.607 -0.039 -2.909 -2.614 -125.5 -83.1 90.7 1.1
C7 -0.691 0.826 0.917 -0.638 0.827 0.905 329.6 9.7 -76.3 9.2
C8 -0.503 1.888 2.020 -0.495 1.892 2.004 -81.8 -8.8 -57.3 0.1
C9 -1.005 2.923 0.960 -0.975 2.948 0.983 237.5 158.2 128.4 7.0
C10 -0.594 1.978 -0.146 -0.603 1.969 -0.152 -45.4 -47.6 -143.3 0.8
H11 -0.622 -0.998 -1.070 -0.589 -0.994 -1.049 147.5 -17.6 116.7 3.6
H12 2.058 -2.126 0.004 2.045 -2.144 -0.017 -0.9 1.3 -11.9 0.1
H13 1.285 -4.021 -1.459 1.282 -4.027 -1.467 9.2 -197.9 66.1 0.3
H14 1.972 -2.787 -2.491 1.964 -2.795 -2.509 -66.1 -46.2 64.9 -0.1
H15 -0.803 -3.211 -2.082 -0.781 -3.185 -2.073 101.1 45.1 -77.2 1.4
H16 -1.640 0.383 0.920 -1.625 0.357 0.909 -128.1 -74.1 -3.1 0.0
H17 0.534 2.031 2.263 0.555 2.017 2.260 44.1 -1.9 -3.7 0.5
H18 -1.057 1.744 2.943 -1.074 1.759 2.914 -13.9 10.0 -0.8 0.2
H19 -0.500 3.927 1.031 -0.486 3.918 0.988 -42.4 -87.8 -28.1 0.7
H20 -2.033 3.101 1.038 -2.053 3.091 1.037 -153.7 -1.6 -8.2 1.5
H21 0.452 2.127 -0.525 0.415 2.135 -0.504 -85.1 -9.9 52.2 2.1
H22 -1.276 1.925 -1.042 -1.271 1.890 -1.006 69.1 -2.2 85.0 1.7

Sum of the work: 70.6 kJ/mol. Energy above the relaxed shape: 70.6 kJ/mol

COC(=O)/C(O)=C/C(=O)CC=O:

atom x y z x0 y0 z0 Fx Fy Fz work
C1 2.706 2.573 2.232 2.660 2.519 2.248 -120.1 15.2 244.1 4.3
O2 1.579 2.429 1.323 1.692 2.231 1.229 183.0 -219.7 55.5 29.5
C3 1.378 1.115 1.379 1.398 0.943 1.111 -94.8 -486.4 -460.2 102.5
O4 1.875 0.107 1.936 1.870 0.057 1.776 -120.8 425.2 -59.1 -5.6
C5 0.391 0.697 -0.155 0.386 0.693 0.027 553.5 -736.2 1037.6 94.5
O6 -0.065 1.615 -0.620 -0.020 1.753 -0.643 -478.6 1219.4 -708.9 81.5
C7 -0.081 -0.539 -0.177 -0.045 -0.575 -0.201 -345.3 -56.2 -399.4 -0.4
C8 -1.163 -0.783 -1.192 -1.009 -0.827 -1.248 269.5 219.4 -129.2 19.5
O9 -1.549 0.209 -2.039 -1.470 0.085 -1.946 93.9 -355.9 336.3 41.4
C10 -1.525 -2.263 -1.493 -1.480 -2.239 -1.489 -183.7 223.4 -88.7 -1.6
C11 -3.048 -2.226 -1.284 -2.990 -2.318 -1.393 -191.2 -791.5 132.6 23.6
O12 -3.756 -3.311 -0.712 -3.566 -3.208 -0.824 406.5 653.7 -293.0 88.7
H13 3.582 1.928 2.228 3.600 2.024 2.020 -8.2 7.3 -145.4 15.4
H14 2.873 3.604 2.341 2.778 3.596 2.237 55.1 109.9 -16.3 -2.2
H15 2.213 2.215 3.126 2.299 2.177 3.214 46.8 42.4 91.3 5.2
H16 -0.742 1.410 -1.363 -0.672 1.414 -1.307 -11.3 -60.8 16.6 -0.1
H17 0.340 -1.213 0.433 0.347 -1.374 0.406 98.7 -259.4 173.4 18.9
H18 -1.281 -3.003 -0.795 -1.033 -2.960 -0.810 154.9 -73.5 93.5 16.9
H19 -1.078 -2.396 -2.551 -1.213 -2.494 -2.518 -131.6 -20.6 149.3 12.4
H20 -3.472 -1.463 -1.846 -3.533 -1.498 -1.888 -176.2 144.4 -29.7 3.5

Sum of the work: 548.0 kJ/mol. Energy above the relaxed shape: 592.4 kJ/mol